Enthalpies of isomers (computed, isolated molecules, 298.15 K)

C11H13NO4S (±3 kJ/mol)

isomer,enthalpy above the lowest of these (kJ/mol)
CS(=O)(=O)[C@@H]1C(=O)OC[C@H]1c1ccc(N)cc1,0.0
CSCC(=O)C[C@@H](O)c1ccc([N+](=O)[O-])cc1,274.8

C13H26N2O3 (±1.2 kJ/mol)

isomer,enthalpy above the lowest of these (kJ/mol)
CN[C@@]1(CO[C@@H]2CCCCOCC2)CNCOC1,0.0
CN[C@@]1(CO[C@H]2CCCCOCC2)CNCOC1,0.8